Computed geometry (isolated molecules, Å, at the energy minimum)

24
C9H12O3
H 1.635 0.377 0.579
H 0.083 2.202 2.857
C 0.657 3.042 2.496
C 0.769 0.757 0.057
C 0.353 2.023 0.156
H 2.793 3.526 2.136
C -0.056 -2.384 -1.536
H 0.958 4.053 0.566
H -0.521 2.303 -0.422
H 2.404 1.753 2.054
H -2.985 -4.154 -1.006
C 0.948 3.067 1.008
H 0.464 3.984 2.985
C 0.036 -0.192 -0.796
C 2.041 2.767 1.990
H 0.617 -3.236 -1.625
O -1.549 -2.518 0.319
C -2.249 -3.680 -1.648
O -0.962 0.038 -1.433
H -0.309 -2.024 -2.533
O 0.647 -1.400 -0.804
C -1.323 -2.830 -0.823
H -2.756 -3.038 -2.369
H -1.696 -4.433 -2.209
SMILES: CC(=O)COC(=O)/C=C/C1CC1